**Computed electron affinities of radicals (isolated molecules, 298.15 K, ±0.4 kcal/mol)**

| radical | anion | electron affinity (kcal/mol) |
| --- | --- | --- |
| O=C[CH]C(O)F | O=C[CH-]C(O)F | 64.2 |
| [O]C(F)CC=O | O=CCC([O-])F | 72.3 |